## Heats of reaction (calculated, isolated molecules, 298.15 K, ±0.7 kcal/mol)

reaction: type; heat of reaction (kcal/mol); Gibbs energy of reaction (kcal/mol)
OCCc1cncs1 + O[N+](=O)[O-] -> O=[N+]([O-])c1ncsc1CCO + O: nitration of the aromatic ring with nitric acid; -26.4; -24.4